Acidities of C#CCNC(=S)NC(C)(C)C, computed (isolated molecules, 298.15 K, machine-learned potential, ±0.5 kcal/mol):

ion formed: atom; deprotonation enthalpy (kcal/mol)
C#CC[N-]C(=S)NC(C)(C)C: N; 339.2
C#CCNC(=S)[N-]C(C)(C)C: N; 341.9
[C-]#CCNC(=S)NC(C)(C)C: C; 358.9